## Calculated conformers (isolated molecules, atoms numbered as in the SMILES, hydrogens last, from a machine-learned potential, ±0.1 kcal/mol)

### O=C(O)C1CCN(F)CC1

| conformer | shape | energy above the lowest (kcal/mol) |
| --- | --- | --- |
| 1 | O1-C2-O3-H11 1°; O1-C2-C4-C5 9°; C2 on C4 equatorial; F8 on N7 equatorial | 0.00 |
| 2 | O1-C2-O3-H11 0°; O1-C2-C4-C5 7°; C2 on C4 axial; F8 on N7 equatorial | 0.22 |
| 3 | O1-C2-O3-H11 0°; O1-C2-C4-C5 121°; C2 on C4 equatorial; F8 on N7 equatorial | 0.77 |
| 4 | O1-C2-O3-H11 -1°; O1-C2-C4-C5 115°; C2 on C4 equatorial; F8 on N7 axial | 1.11 |
| 5 | O1-C2-O3-H11 0°; O1-C2-C4-C5 -119°; C2 on C4 equatorial; F8 on N7 axial | 1.78 |

### O=C(O)C1CCN(O)CC1

| conformer | shape | energy above the lowest (kcal/mol) |
| --- | --- | --- |
| 1 | O1-C2-O3-H11 0°; O1-C2-C4-C5 12°; C6-N7-O8-H17 -121°; C2 on C4 equatorial; O8 on N7 equatorial | 0.00 |
| 2 | O1-C2-O3-H11 0°; O1-C2-C4-C5 118°; C6-N7-O8-H17 122°; C2 on C4 equatorial; O8 on N7 equatorial | 0.74 |
| 3 | O1-C2-O3-H11 179°; O1-C2-C4-C5 106°; C6-N7-O8-H17 -123°; C2 on C4 equatorial; O8 on N7 equatorial | 5.20 |
| 4 | O1-C2-O3-H11 180°; O1-C2-C4-C5 -118°; C6-N7-O8-H17 -121°; C2 on C4 equatorial; O8 on N7 equatorial | 5.88 |
| 5 | O1-C2-O3-H11 -175°; O1-C2-C4-C5 -130°; C6-N7-O8-H17 -118° | 6.62 |